Proton affinities, calculated (gas phase, 298.15 K, ±1.9 kJ/mol)

OCCCCCCBr:

ion formed,atom,proton affinity (kJ/mol)
[OH2+]CCCCCCBr,O,834

C#CBCC(C)=O:

ion formed,atom,proton affinity (kJ/mol)
C#CBCC(C)=[OH+],O,851

C#CN:

ion formed,atom,proton affinity (kJ/mol)
C#C[NH3+],N,791

C=CC(=O)COC:

ion formed,atom,proton affinity (kJ/mol)
C=CC(=[OH+])COC,O,866
C=CC(=O)C[OH+]C,O,843

O=[N+]([O-])CC#CCS:

ion formed,atom,proton affinity (kJ/mol)
O=[N+]([O-])CC#CC[SH2+],S,781

NCOCC1CO1:

ion formed,atom,proton affinity (kJ/mol)
[NH3+]COCC1CO1,N,934

[C-]#[N+]COC(F)(F)F:

ion formed,atom,proton affinity (kJ/mol)
[C-]#[N+]C[OH+]C(F)(F)F,O,626

C=CC=C(C=O)S(C)=O:

ion formed,atom,proton affinity (kJ/mol)
C=CC=C(C=O)S(C)=[OH+],O,905

C=C=CCCN:

ion formed,atom,proton affinity (kJ/mol)
C=C=CCC[NH3+],N,933

ONC1CCCOOC1:

ion formed,atom,proton affinity (kJ/mol)
O[NH2+]C1CCCOOC1,N,896
ONC1CCC[OH+]OC1,O,833
ONC1CCCO[OH+]C1,O,787

Oc1ncc(F)cn1:

ion formed,atom,proton affinity (kJ/mol)
Oc1ncc(F)c[nH+]1,N,871
[OH2+]c1ncc(F)cn1,O,716